Geometry and vibrations, calculated (isolated molecules, Å, at the energy minimum)

O=[N+]([O-])C1CCN(O)CC1, C5H10N2O3:

Harmonic vibrations (cm^-1): 25, 88, 194, 232, 235, 288, 298, 354, 374, 443, 491, 534, 567, 733, 767, 802, 829, 883, 955, 959, 989, 1024, 1055, 1070, 1132, 1157, 1170, 1210, 1266, 1291, 1305, 1314, 1341, 1368, 1374, 1391, 1392, 1408, 1416, 1487, 1503, 1507, 1524, 1611, 2978, 2982, 3065, 3066, 3106, 3113, 3116, 3121, 3130, 3831
Zero-point energy: 104.2 kcal/mol
Entropy at 298.15 K (vibrations below 60 cm^-1 counted as 60): 394.6 J/(mol K)
Rotational constants (GHz): 3.451, 0.741, 0.695

20
O=[N+]([O-])C1CCN(O)CC1 C5H10N2O3
O -0.1966 0.1058 3.1075
N -0.0996 1.0773 2.3740
O -0.0765 2.2409 2.7465
C -0.0064 0.8203 0.8981
C -1.2749 0.1327 0.4217
C -1.1393 -0.2016 -1.0559
N 0.0178 -1.0685 -1.2492
O 0.1060 -1.2908 -2.6674
C 1.2429 -0.3666 -0.8835
C 1.2104 -0.0393 0.6015
H 0.0931 1.8095 0.4569
H -1.4167 -0.7818 0.9966
H -2.1397 0.7774 0.5766
H -1.0341 0.7129 -1.6556
H -2.0203 -0.7343 -1.4053
H 0.0327 -2.2454 -2.7366
H 1.3509 0.5474 -1.4835
H 2.0835 -1.0185 -1.1083
H 2.1248 0.4815 0.8846
H 1.1421 -0.9589 1.1813

OC1CCN(C2CC2)CC1, C8H15NO:

Harmonic vibrations (cm^-1): 81, 101, 176, 202, 248, 269, 310, 338, 369, 455, 456, 476, 511, 596, 761, 802, 828, 840, 855, 900, 933, 984, 1000, 1021, 1030, 1049, 1070, 1075, 1102, 1120, 1140, 1156, 1170, 1191, 1202, 1214, 1243, 1261, 1286, 1306, 1315, 1344, 1355, 1377, 1408, 1410, 1429, 1448, 1460, 1480, 1498, 1502, 1512, 1515, 2908, 2913, 2975, 3032, 3052, 3053, 3085, 3088, 3090, 3106, 3148, 3153, 3238, 3249, 3837
Zero-point energy: 141.7 kcal/mol
Entropy at 298.15 K (vibrations below 60 cm^-1 counted as 60): 398.1 J/(mol K)
Rotational constants (GHz): 3.495, 0.733, 0.650

25
OC1CCN(C2CC2)CC1 C8H15NO
O 2.4460 2.6972 0.1538
C 1.4441 1.7658 0.5384
C 0.2480 1.9817 -0.3637
C -0.8405 0.9700 -0.0459
N -0.3388 -0.3925 -0.1828
C -1.3844 -1.3465 0.0341
C -1.2589 -2.6777 -0.6378
C -2.2744 -1.6739 -1.1230
C 0.7753 -0.6289 0.7259
C 1.9189 0.3273 0.4270
H 3.2250 2.5373 0.6903
H 1.1391 1.9571 1.5760
H 0.5692 1.8633 -1.3998
H -0.1303 2.9963 -0.2395
H -1.2185 1.1426 0.9773
H -1.6830 1.0894 -0.7262
H -1.8454 -1.3363 1.0228
H -0.3841 -2.8231 -1.2531
H -1.6137 -3.5505 -0.1120
H -3.3181 -1.8666 -0.9280
H -2.0554 -1.1687 -2.0513
H 0.4555 -0.5038 1.7758
H 1.0973 -1.6629 0.6070
H 2.7426 0.1453 1.1220
H 2.2847 0.1582 -0.5871

OC1CCN(F)CC1, C5H10FNO:

Harmonic vibrations (cm^-1): 125, 216, 251, 276, 349, 375, 412, 448, 501, 506, 705, 810, 816, 850, 927, 946, 994, 1024, 1037, 1069, 1099, 1129, 1163, 1191, 1249, 1281, 1289, 1307, 1358, 1368, 1386, 1395, 1408, 1438, 1472, 1486, 1507, 1530, 3022, 3023, 3031, 3046, 3063, 3094, 3116, 3119, 3123, 3841
Zero-point energy: 97.4 kcal/mol
Entropy at 298.15 K (vibrations below 60 cm^-1 counted as 60): 350.9 J/(mol K)
Rotational constants (GHz): 3.595, 1.584, 1.363

18
OC1CCN(F)CC1 C5H10FNO
O -1.0147 -0.0576 1.7331
C 0.2567 -0.4117 1.1961
C 0.1196 -1.3832 0.0302
C -0.5840 -0.7275 -1.1505
N 0.1997 0.4380 -1.5376
F -0.5547 1.0225 -2.6121
C 0.1646 1.4470 -0.4859
C 0.8997 0.8788 0.7209
H -1.4400 -0.8540 2.0568
H 0.8755 -0.8606 1.9784
H 1.1141 -1.7124 -0.2753
H -0.4394 -2.2688 0.3381
H -1.6028 -0.4326 -0.8798
H -0.6217 -1.4002 -2.0038
H 0.6676 2.3344 -0.8617
H -0.8678 1.6992 -0.2270
H 1.9375 0.6795 0.4517
H 0.8900 1.6094 1.5283

OC1CCN(c2ccccc2)CC1, C11H15NO:

Harmonic vibrations (cm^-1): 58, 64, 119, 182, 245, 261, 274, 283, 335, 356, 417, 437, 460, 493, 528, 541, 625, 650, 708, 751, 775, 830, 836, 858, 906, 942, 959, 980, 997, 1009, 1014, 1014, 1053, 1064, 1104, 1107, 1124, 1147, 1170, 1172, 1193, 1206, 1240, 1269, 1277, 1306, 1325, 1346, 1352, 1365, 1374, 1382, 1411, 1423, 1449, 1480, 1488, 1498, 1502, 1514, 1536, 1628, 1651, 2924, 2935, 2976, 3033, 3052, 3089, 3096, 3106, 3128, 3179, 3186, 3197, 3208, 3216, 3839
Zero-point energy: 153.3 kcal/mol
Entropy at 298.15 K (vibrations below 60 cm^-1 counted as 60): 434.6 J/(mol K)
Rotational constants (GHz): 2.546, 0.395, 0.356

28
OC1CCN(c2ccccc2)CC1 C11H15NO
O 3.9081 1.6077 -0.5884
C 2.5064 1.3919 -0.6607
C 1.8162 1.6313 0.6695
C 0.3398 1.2721 0.5834
N 0.1834 -0.1132 0.1749
C -1.1099 -0.6617 0.3188
C -1.2836 -2.0438 0.1550
C -2.5301 -2.6270 0.3098
C -3.6393 -1.8523 0.6440
C -3.4757 -0.4871 0.8180
C -2.2265 0.1091 0.6523
C 0.8058 -0.3654 -1.1254
C 2.2894 -0.0419 -1.0908
H 4.0606 2.5022 -0.2778
H 2.0656 2.0571 -1.4152
H 1.9157 2.6783 0.9665
H 2.3001 1.0143 1.4284
H -0.1655 1.9587 -0.1162
H -0.1242 1.3980 1.5602
H -0.4262 -2.6633 -0.0677
H -2.6340 -3.6959 0.1850
H -4.6096 -2.3099 0.7700
H -4.3236 0.1321 1.0760
H -2.1377 1.1773 0.7777
H 0.3106 0.2401 -1.9018
H 0.6602 -1.4080 -1.3916
H 2.7299 -0.2036 -2.0748
H 2.7942 -0.6969 -0.3791